Reaction enthalpies from bond strengths, calculated (isolated molecules, 298.15 K, bond dissociation enthalpies in kJ/mol, ±2 kJ/mol):

CS(=O)(=O)C(Br)CC[SiH3] + hydrogen ([H][H]) -> CC(Br)S(C)(=O)=O + C[SiH3]; broken C-C in CS(=O)(=O)C(Br)CC[SiH3] 360, H-H in hydrogen ([H][H]) 435; formed C-H in CC(Br)S(C)(=O)=O 424, C-H in C[SiH3] 425; ΔH 795 - 849 = -54 kJ/mol

CP(C)COO + ammonia (N) -> CP(C)CN + hydrogen peroxide (OO); broken C-O in CP(C)COO 265, N-H in ammonia (N) 449; formed C-N in CP(C)CN 331, O-H in hydrogen peroxide (OO) 364; ΔH 714 - 695 = 19 kJ/mol

CC(C)(C)c1ccc(C=O)[nH]1 + hydrogen ([H][H]) -> CC(C)(C)c1ccc[nH]1 + formaldehyde (C=O); broken C-C in CC(C)(C)c1ccc(C=O)[nH]1 467, H-H in hydrogen ([H][H]) 435; formed C-H in CC(C)(C)c1ccc[nH]1 500, C-H in formaldehyde (C=O) 368; ΔH 902 - 868 = 34 kJ/mol